Computed reaction enthalpies from bond strengths (isolated molecules, 298.15 K, bond dissociation enthalpies in kJ/mol, machine-learned potential, ±2 kJ/mol):

COCOC(=O)C[N+](=O)[O-] + [H][H] (hydrogen) → COC(=O)C[N+](=O)[O-] + CO (methanol); broken C-O in COCOC(=O)C[N+](=O)[O-] 378.2, H-H in [H][H] (hydrogen) 435.4; formed C-H in COC(=O)C[N+](=O)[O-] 420.5, O-H in CO (methanol) 438.1; ΔH 813.6 - 858.6 = -45.0 kJ/mol